**Geometry (computed, isolated molecules, Å, at the energy minimum)**

45
C18H21N3O3
H 6.986 0.199 0.366
C 5.496 -2.325 -1.041
C 3.890 -0.783 -0.603
C 6.189 -0.410 -0.047
H -2.587 0.090 3.113
H 0.066 -0.547 -0.025
N 4.228 -2.002 -1.109
C -2.078 1.071 1.291
C -1.602 0.775 -0.150
C -2.188 -0.912 -2.100
O -3.250 -2.487 -0.629
H 5.777 -3.291 -1.437
H -2.759 3.566 1.895
H -3.093 -2.168 2.120
H -4.098 -0.916 1.385
C 4.861 0.075 -0.048
C -3.074 -1.274 1.497
H -1.354 1.751 1.753
N 6.517 -1.585 -0.528
H -3.797 -2.336 -2.591
H -4.298 3.456 1.010
C -3.277 3.088 1.060
O -3.352 1.689 1.254
C 3.168 1.724 0.415
C -2.883 -2.288 -2.003
C 4.481 1.340 0.460
H -2.576 -0.311 -2.920
C 0.771 1.360 -0.133
H -3.502 0.070 -0.715
C 2.539 -0.370 -0.634
N -0.196 0.412 -0.166
H 2.846 2.688 0.779
H -1.191 -0.592 2.300
H -2.755 3.348 0.136
H 5.236 1.993 0.877
C -2.481 -0.318 -0.729
H 1.824 -1.040 -1.093
H -1.114 -1.031 -2.248
C -2.196 -0.193 2.137
C -2.500 -1.566 0.135
C 2.185 0.857 -0.124
H -1.686 1.691 -0.734
H -2.221 -3.095 -2.322
O 0.525 2.556 -0.112
H -1.474 -1.958 0.260
SMILES: CO[C@H]1CC[C@H]2OCC[C@@H]2[C@@H]1NC(=O)c1ccc2cncnc2c1